Bond strengths (calculated, isolated molecules, 298.15 K, ±2 kJ/mol):

CN(C=O)CC1CCC1:

bond	radicals formed	bond dissociation enthalpy (kJ/mol)
C-N	[CH3] + O=C[N]CC1CCC1	383.6
C-N	C[N]CC1CCC1 + [CH]=O	390.7
C-N	C[N]C=O + [CH2]C1CCC1	386.8
C-C	[CH2]N(C)C=O + [CH]1CCC1	348.9
C-H	[CH2]N(C=O)CC1CCC1 + [H]	388.5
C-H	CN([C]=O)CC1CCC1 + [H]	392.8
C-H	CN([CH]C1CCC1)C=O + [H]	390.9
C-H	CN(C=O)C[C]1CCC1 + [H]	411.2
C-H	CN(C=O)CC1[CH]CC1 + [H]	418.3
C-H	CN(C=O)CC1C[CH]C1 + [H]	416.7

CSC(C)OC(C)=O:

bond	radicals formed	bond dissociation enthalpy (kJ/mol)
C-S	[CH3] + CC(=O)OC(C)[S]	308.3
C-S	C[S] + C[CH]OC(C)=O	297.6
C-C	CS[CH]OC(C)=O + [CH3]	360.5
C-O	C[CH]SC + CC([O])=O	346.1
C-O	CSC(C)[O] + C[C]=O	398.2
C-C	CSC(C)O[C]=O + [CH3]	391.8
C-H	[CH2]SC(C)OC(C)=O + [H]	397.7
C-H	CS[C](C)OC(C)=O + [H]	398.4
C-H	[CH2]C(OC(C)=O)SC + [H]	426.2
C-H	[CH2]C(=O)OC(C)SC + [H]	412.0

CCCCCS(C)(=O)=O:

bond	radicals formed	bond dissociation enthalpy (kJ/mol)
C-C	[CH3] + [CH2]CCCS(C)(=O)=O	375.5
C-C	[CH2]C + [CH2]CCS(C)(=O)=O	372.5
C-C	[CH2]CC + [CH2]CS(C)(=O)=O	370.1
C-C	[CH2]CCC + [CH2]S(C)(=O)=O	387.9
C-S	[CH2]CCCC + C[S](=O)=O	303.0
C-S	CCCCC[S](=O)=O + [CH3]	298.3
C-H	[CH2]CCCCS(C)(=O)=O + [H]	425.2
C-H	C[CH]CCCS(C)(=O)=O + [H]	412.6
C-H	CC[CH]CCS(C)(=O)=O + [H]	415.3
C-H	CCC[CH]CS(C)(=O)=O + [H]	409.2
C-H	CCCC[CH]S(C)(=O)=O + [H]	421.6
C-H	[CH2]S(=O)(=O)CCCCC + [H]	437.6

CSc1cc2cccc(C(N)=O)c2[nH]1:

bond	radicals formed	bond dissociation enthalpy (kJ/mol)
C-S	[CH3] + NC(=O)c1cccc2cc([S])[nH]c12	252.5
C-S	C[S] + NC(=O)c1cccc2c[c][nH]c12	389.1
C-C	CSc1cc2ccc[c]c2[nH]1 + N[C]=O	445.8
C-N	CSc1cc2cccc([C]=O)c2[nH]1 + [NH2]	415.6
C-H	[CH2]Sc1cc2cccc(C(N)=O)c2[nH]1 + [H]	395.4
C-H	CSc1[c]c2cccc(C(N)=O)c2[nH]1 + [H]	502.8
C-H	CSc1cc2[c]ccc(C(N)=O)c2[nH]1 + [H]	473.2
C-H	CSc1cc2c[c]cc(C(N)=O)c2[nH]1 + [H]	473.7
C-H	CSc1cc2cc[c]c(C(N)=O)c2[nH]1 + [H]	464.9
N-H	CSc1cc2cccc(C([NH])=O)c2[nH]1 + [H]	463.9
N-H	CSC1=Cc2cccc(C(N)=O)c2[N]1 + [H]	375.6